Electron affinities of radicals (calculated, gas phase, 298.15 K, ±3 kJ/mol):

radical,anion,electron affinity (kJ/mol)
CC1CCCc2nc(C[NH])c(CN)nc21,CC1CCCc2nc(C[NH-])c(CN)nc21,152.1
CC1CCCc2nc(CN)c(C[NH])nc21,CC1CCCc2nc(CN)c(C[NH-])nc21,149.8
[C]#CCC(C=C)CCC=C,[C-]#CCC(C=C)CCC=C,292.9